Heats of reaction (computed, gas phase, 298.15 K, machine-learned potential, ±0.7 kcal/mol)

reaction: type | ΔH (kcal/mol) | Gibbs energy of reaction (kcal/mol)
CC(=O)NCNC(=O)OCC=O + O (water) ⇌ CC(=O)NCNC(=O)OCC(O)O: hydration of the carbonyl group | -10.3 | 1.1
CC(=O)NCNC(=O)OCC=O + C#N (hydrogen cyanide) ⇌ CC(=O)NCNC(=O)OCC(O)C#N: addition of hydrogen cyanide to the carbonyl group | -15.4 | -4.2